# Conformers (computed, isolated molecules, atoms numbered as in the SMILES, hydrogens last, ±0.1 kcal/mol)

## CCP

conformer	shape	ΔE (kcal/mol)
1	C1-C2-P3-H9 -48°	0.00
2	C1-C2-P3-H9 -168°	0.54

## C1CC[C@@H]2C[C@@H]3OCC[C@@H]3CC[C@@H]2C1

conformer	shape	ΔE (kcal/mol)
1	C5 on C4 equatorial; C12 on C13 axial	0.00
2	C5 on C4 axial; C12 on C13 equatorial	1.07
3	differs in other angles	4.88
4	differs in other angles	5.86
5	differs in other angles	6.27

## C1CC[C@@H]2C[C@@H]3OCC[C@@H]3CC[C@H]2C1

conformer	shape	ΔE (kcal/mol)
1	C5 on C4 equatorial; C12 on C13 equatorial	0.00
2	C5 on C4 equatorial; C12 on C13 equatorial	1.46
3	differs in other angles	5.93
4	differs in other angles	8.32

## C1CC[C@@H]2C[C@@H]3OCC[C@H]3CC[C@@H]2C1

conformer	shape	ΔE (kcal/mol)
1	C5 on C4 equatorial; C12 on C13 axial	0.00
2	C5 on C4 axial; C12 on C13 equatorial	0.99
3	C5 on C4 axial; C12 on C13 equatorial	1.62
4	differs in other angles	3.74
5	differs in other angles	7.50

## C1CC[C@@H]2C[C@H]3OCC[C@@H]3CC[C@@H]2C1

conformer	shape	ΔE (kcal/mol)
1	C5 on C4 equatorial; C12 on C13 axial	0.00
2	C5 on C4 equatorial; C12 on C13 axial	1.74
3	differs in other angles	4.28
4	differs in other angles	5.35
5	differs in other angles	7.05

## NC[C@@H]1CC[C@H](Oc2cccnc2B(O)OB(O)O)[C@H](C(=O)O)N1

conformer	shape	ΔE (kcal/mol)
1	H25-N1-C2-C3 -174°; N1-C2-C3-C4 -171°; C5-C6-O7-C8 68°; C6-O7-C8-C9 17°; N12-C13-B14-O15 160°; C2 on C3 equatorial; O7 on C6 axial; C21 on C20 equatorial; hydrogen bond O19-H···N12 1.78 Å	0.00
2	H25-N1-C2-C3 78°; N1-C2-C3-C4 -59°; C5-C6-O7-C8 65°; C6-O7-C8-C9 22°; N12-C13-B14-O15 -148°; C2 on C3 equatorial; O7 on C6 axial; C21 on C20 equatorial; hydrogen bond O18-H···N12 1.76 Å	0.69
3	H25-N1-C2-C3 58°; N1-C2-C3-C4 180°; C5-C6-O7-C8 83°; C6-O7-C8-C9 1°; N12-C13-B14-O15 7°; C2 on C3 axial; O7 on C6 equatorial; C21 on C20 axial; hydrogen bond O15-H···N12 2.13 Å; hydrogen bond O18-H···O15 2.05 Å; hydrogen bond O19-H···O22 1.97 Å	2.60
4	H25-N1-C2-C3 56°; N1-C2-C3-C4 180°; C5-C6-O7-C8 67°; C6-O7-C8-C9 18°; N12-C13-B14-O15 164°; C2 on C3 equatorial; O7 on C6 axial; C21 on C20 equatorial; hydrogen bond O18-H···O15 1.95 Å	5.71